Enthalpies of homolysis (computed, gas phase, 298.15 K, from a machine-learned potential, ±1.9 kJ/mol):

[SiH3]CN=C=S:

bond: radicals formed; enthalpy of homolysis (kJ/mol)
- C-N: [CH2][SiH3] + [N]=C=S; 287.9
- C-Si: [SiH3] + [CH2]N=C=S; 311.5
- C-H: [SiH3][CH]N=C=S + hydrogen atom, [H]; 363.1
- Si-H: [SiH2]CN=C=S + hydrogen atom, [H]; 388.7

O=Cc1ccc(Br)s1:

- C-Br: O=Cc1cc[c]s1 + bromine atom, [Br]; 347.9
- C-H: O=[C]c1ccc(Br)s1 + hydrogen atom, [H]; 377.9
- C-C: formyl radical, [CH]=O + Brc1cc[c]s1; 436.5
- C-H: O=Cc1[c]cc(Br)s1 + hydrogen atom, [H]; 484.8
- C-H: O=Cc1c[c]c(Br)s1 + hydrogen atom, [H]; 490.2

ClCC#CCC1CC1:

- C-Cl: chlorine atom, [Cl] + [CH2]C#CCC1CC1; 293.3
- C-H: ClCC#C[CH]C1CC1 + hydrogen atom, [H]; 361.0
- C-H: Cl[CH]C#CCC1CC1 + hydrogen atom, [H]; 363.5
- C-C: [CH2]C#CCCl + [CH]1CC1; 366.0
- C-H: ClCC#CC[C]1CC1 + hydrogen atom, [H]; 447.4
- C-H: ClCC#CCC1[CH]C1 + hydrogen atom, [H]; 455.6
- C-C: [CH2]Cl + [C]#CCC1CC1; 502.6
- C-C: [C]#CCCl + [CH2]C1CC1; 515.0

CC(=O)OCCB(O)O:

- C-C: [CH2]OC(C)=O + [CH2]B(O)O; 363.3
- C-O: CC([O])=O + [CH2]CB(O)O; 375.3
- C-C: methyl radical, [CH3] + O=[C]OCCB(O)O; 396.3
- C-H: CC(=O)OC[CH]B(O)O + hydrogen atom, [H]; 396.9
- C-H: CC(=O)O[CH]CB(O)O + hydrogen atom, [H]; 413.4
- C-H: [CH2]C(=O)OCCB(O)O + hydrogen atom, [H]; 414.2
- C-O: acetyl radical, C[C]=O + [O]CCB(O)O; 416.4
- C-B: [CH2]COC(C)=O + O[B]O; 444.0
- O-H: CC(=O)OCCB([O])O + hydrogen atom, [H]; 486.8
- B-O: CC(=O)OCC[B]O + hydroxyl radical, [OH]; 629.7

O=C(O)c1cc(C2CC2)ccn1:

- C-H: O=C(O)c1cc([C]2CC2)ccn1 + hydrogen atom, [H]; 414.6
- C-C: O=[C]O + [c]1cc(C2CC2)ccn1; 433.3
- C-H: O=C(O)c1cc(C2[CH]C2)ccn1 + hydrogen atom, [H]; 456.3
- C-H: O=C(O)c1cc(C2CC2)c[c]n1 + hydrogen atom, [H]; 456.3
- O-H: [O]C(=O)c1cc(C2CC2)ccn1 + hydrogen atom, [H]; 472.8
- C-O: O=[C]c1cc(C2CC2)ccn1 + hydroxyl radical, [OH]; 474.0
- C-H: O=C(O)c1cc(C2CC2)[c]cn1 + hydrogen atom, [H]; 476.4
- C-C: O=C(O)c1c[c]ccn1 + [CH]1CC1; 479.7
- C-H: O=C(O)c1[c]c(C2CC2)ccn1 + hydrogen atom, [H]; 481.9

C=CC(=C)c1ccc(Cl)cc1:

- C-Cl: C=CC(=C)c1cc[c]cc1 + chlorine atom, [Cl]; 406.1
- C-H: C=[C]C(=C)c1ccc(Cl)cc1 + hydrogen atom, [H]; 421.3
- C-C: C=[C]C=C + Clc1cc[c]cc1; 440.3
- C-C: vinyl radical, [CH]=C + C=[C]c1ccc(Cl)cc1; 442.7
- C-H: [CH]=CC(=C)c1ccc(Cl)cc1 + hydrogen atom, [H]; 463.6
- C-H: [CH]=C(C=C)c1ccc(Cl)cc1 + hydrogen atom, [H]; 469.8
- C-H: C=CC(=C)c1[c]cc(Cl)cc1 + hydrogen atom, [H]; 474.2
- C-H: C=CC(=C)c1c[c]c(Cl)cc1 + hydrogen atom, [H]; 478.4

CSCOC(=O)O:

- C-S: C[S] + [CH2]OC(=O)O; 301.1
- C-S: methyl radical, [CH3] + O=C(O)OC[S]; 305.8
- C-O: [CH2]SC + [O]C(=O)O; 338.0
- C-H: CS[CH]OC(=O)O + hydrogen atom, [H]; 395.0
- C-H: [CH2]SCOC(=O)O + hydrogen atom, [H]; 399.6
- C-O: CSC[O] + O=[C]O; 410.5
- O-H: CSCOC([O])=O + hydrogen atom, [H]; 458.1
- C-O: CSCO[C]=O + hydroxyl radical, [OH]; 463.8